Computed positions (Å) and forces (eV/Å, ±0.009), distorted molecules. Atoms in the order of the SMILES, hydrogens last

CC#CCOC(=O)Cc1ccc(Cl)cc1

Energy above the relaxed shape: 11.424 eV

C1: at (-1.425, 2.675, -1.711); force (-8.019, -0.463, -12.018)
C2: at (-1.302, 1.315, -2.238); force (0.736, 0.681, 1.116)
C3: at (-0.904, 0.262, -2.663); force (1.733, -3.352, 0.018)
C4: at (-0.324, -1.277, -2.847); force (-3.572, 4.976, -3.542)
O5: at (0.053, -1.792, -1.675); force (-3.607, -2.067, 1.164)
C6: at (1.171, -1.477, -1.206); force (5.620, -1.030, 5.495)
O7: at (2.142, -0.883, -1.593); force (-0.881, 0.782, -2.078)
C8: at (1.407, -2.016, 0.334); force (-0.317, -3.055, -3.345)
C9: at (0.665, -1.079, 1.080); force (12.491, 5.080, 1.251)
C10: at (1.502, -0.012, 1.824); force (2.187, 4.059, -2.856)
C11: at (1.067, 1.213, 2.473); force (-8.748, -16.737, -6.730)
C12: at (-0.349, 0.888, 2.867); force (8.800, 12.214, 3.631)
Cl13: at (-1.018, 2.080, 3.858); force (-0.819, 2.148, 1.635)
C14: at (-1.080, 0.009, 2.583); force (5.122, -10.265, -8.139)
C15: at (-0.350, -0.990, 1.693); force (-17.311, -3.232, 3.664)
H16: at (-1.142, 3.347, -2.714); force (-0.351, -1.212, 3.070)
H17: at (-2.682, 2.917, -1.658); force (3.440, -0.561, 0.092)
H18: at (-1.060, 2.926, -0.906); force (4.203, 2.225, 7.932)
H19: at (-1.309, -1.651, -3.375); force (2.592, -0.648, 1.321)
H20: at (0.597, -1.213, -3.404); force (-0.360, 0.101, -1.242)
H21: at (2.628, -2.031, 0.472); force (-3.584, -0.214, -0.070)
H22: at (0.730, -2.983, 0.504); force (2.252, 1.201, -0.628)
H23: at (2.457, 0.041, 1.279); force (0.374, 0.064, 1.024)
H24: at (1.474, 1.881, 2.863); force (6.837, 10.212, 5.636)
H25: at (-1.935, -0.210, 2.773); force (-9.827, -2.085, 2.521)
H26: at (-1.147, -1.805, 1.318); force (1.012, 1.178, 1.078)

O=C(CCCl)C[C@H](O)CO

Energy above the relaxed shape: 9.709 eV

O1: at (0.365, -1.456, -0.915); force (-1.301, 2.498, -1.783)
C2: at (0.023, -0.251, -1.111); force (2.453, -4.186, 11.200)
C3: at (-0.059, 0.543, -2.143); force (-8.457, -3.334, -8.734)
C4: at (-0.067, -0.438, -3.620); force (10.220, -1.460, 13.153)
Cl5: at (-0.136, 0.418, -4.799); force (0.063, 8.637, -12.285)
C6: at (-0.119, 0.608, 0.268); force (-2.377, -1.657, 2.670)
C7: at (0.294, -0.359, 1.675); force (9.466, 16.734, -3.112)
O8: at (-0.339, -1.306, 1.780); force (-9.784, -17.203, -0.604)
C9: at (0.295, 0.529, 2.996); force (-7.765, -0.003, -5.309)
O10: at (0.604, -0.222, 3.999); force (1.077, -2.579, 3.544)
H11: at (0.438, 1.340, -2.241); force (4.332, 5.792, -0.483)
H12: at (-1.202, 0.923, -2.169); force (2.226, -0.561, 0.283)
H13: at (1.040, -0.841, -3.302); force (-3.079, -0.531, -1.458)
H14: at (-0.908, -0.835, -3.557); force (-6.325, -5.512, 1.687)
H15: at (0.246, 1.639, 0.315); force (0.624, -0.304, -0.584)
H16: at (-1.236, 0.798, 0.593); force (1.543, -0.587, -1.202)
H17: at (1.331, -0.471, 1.606); force (2.364, -0.640, -0.820)
H18: at (-0.179, -2.051, 1.009); force (-0.414, 2.925, 2.570)
H19: at (0.684, 1.468, 2.829); force (1.728, 1.683, 0.294)
H20: at (-0.981, 0.757, 2.984); force (2.705, 0.000, 0.442)
H21: at (0.022, -0.998, 3.878); force (0.701, 0.287, 0.528)